**Calculated electron affinities of radicals (gas phase, 298.15 K, ±0.8 kcal/mol)**

radical: anion, electron affinity (kcal/mol)
CSc1c(C(=N[O])C(C)=O)c(NN)cc2c(P(C)CF)noc12: CSc1c(C(=N[O-])C(C)=O)c(NN)cc2c(P(C)CF)noc12, 70.6
[CH2]C(=O)C(=NO)c1c(NN)cc2c(P(C)CF)noc2c1SC: [CH2-]C(=O)C(=NO)c1c(NN)cc2c(P(C)CF)noc2c1SC, 59.7
CSc1c(C(=NO)C(C)=O)c([N]N)cc2c(P(C)CF)noc12: CSc1c(C(=NO)C(C)=O)c([N-]N)cc2c(P(C)CF)noc12, 44.9
CSc1c(C(=NO)C(C)=O)c(N[NH])cc2c(P(C)CF)noc12: CSc1c(C(=NO)C(C)=O)c(N[NH-])cc2c(P(C)CF)noc12, 25.0
CSc1c(C(C)(C)C)nc(C)c(C([NH])(F)F)c1C(C)=O: CSc1c(C(C)(C)C)nc(C)c(C([NH-])(F)F)c1C(C)=O, 68.1
[CH2]C(=O)c1c(SC)c(C(C)(C)C)nc(C)c1C(N)(F)F: [CH2-]C(=O)c1c(SC)c(C(C)(C)C)nc(C)c1C(N)(F)F, 59.5